Tautomeric equilibria (computed, isolated molecules, 298.15 K, machine-learned potential, ±0.03 eV)

tautomer A: tautomer B; ΔH (A to B) (eV); ΔG (A to B) (eV)
CNc1nn[nH]c1Cl: CNc1[nH]nnc1Cl; -0.020; -0.023
CNc1n[nH]nc1Cl: CNc1[nH]nnc1Cl; 0.271; 0.263
CN=c1[nH][nH]nc1Cl: CNc1[nH]nnc1Cl; -0.793; -0.815
O=CC(=O)C(O)OCCc1ccccc1: O=CC(O)C(=O)OCCc1ccccc1; -0.836; -0.791
O=C(CO)C(=O)OCCc1ccccc1: O=CC(O)C(=O)OCCc1ccccc1; -0.073; -0.049
O=C(OCCc1ccccc1)C(O)=CO: O=CC(O)C(=O)OCCc1ccccc1; 0.069; 0.066
O=CC(O)=C(O)OCCc1ccccc1: O=CC(O)C(=O)OCCc1ccccc1; -0.469; -0.471